# Vibrations, calculated (isolated molecules, harmonic)

## C[C@@H](O)C(=O)OCC(=O)O, C5H8O5

Vibrational wavenumbers, cm⁻¹: 39, 50, 59, 102, 200, 224, 273, 312, 332, 346, 372, 451, 500, 538, 636, 657, 694, 756, 853, 886, 941, 1051, 1065, 1087, 1126, 1161, 1178, 1244, 1299, 1309, 1340, 1358, 1410, 1438, 1451, 1471, 1501, 1507, 1798, 1846, 3053, 3062, 3094, 3140, 3148, 3155, 3766, 3775
Zero-point energy: 365 kJ/mol
Entropy at 298.15 K (vibrations below 60 cm^-1 counted as 60): 427.9 J/(mol K)
Rotational constants (GHz): 2.916, 0.753, 0.711

## CS[C@@H]1CC[C@H](N)C[C@H]1O, C7H15NOS

Vibrational wavenumbers, cm⁻¹: 54, 80, 144, 172, 211, 230, 237, 263, 323, 350, 380, 405, 443, 470, 489, 515, 680, 723, 775, 800, 846, 894, 918, 946, 973, 976, 990, 1036, 1060, 1072, 1089, 1118, 1138, 1153, 1218, 1238, 1255, 1285, 1303, 1313, 1353, 1358, 1375, 1383, 1399, 1402, 1418, 1445, 1478, 1485, 1492, 1493, 1498, 1656, 2980, 3015, 3028, 3032, 3039, 3052, 3055, 3071, 3085, 3106, 3144, 3148, 3494, 3580, 3746
Zero-point energy: 582 kJ/mol
Entropy at 298.15 K (vibrations below 60 cm^-1 counted as 60): 428.1 J/(mol K)
Rotational constants (GHz): 1.722, 0.816, 0.699

## C=C(C)/C=C\[C@@H](C=O)C(C)C, C10H16O

Vibrational wavenumbers, cm⁻¹: 42, 54, 72, 92, 128, 158, 188, 202, 225, 239, 273, 321, 371, 373, 394, 414, 459, 558, 636, 686, 721, 797, 811, 886, 903, 918, 935, 958, 972, 981, 1003, 1026, 1030, 1068, 1100, 1160, 1171, 1202, 1246, 1272, 1280, 1300, 1352, 1389, 1405, 1412, 1418, 1424, 1435, 1451, 1487, 1494, 1499, 1502, 1511, 1522, 1681, 1687, 1773, 2918, 3026, 3029, 3031, 3033, 3048, 3093, 3098, 3104, 3118, 3129, 3130, 3135, 3148, 3151, 3238
Zero-point energy: 619 kJ/mol
Entropy at 298.15 K (vibrations below 60 cm^-1 counted as 60): 474.0 J/(mol K)
Rotational constants (GHz): 1.569, 0.669, 0.562

## C=C/C=C(\C(N)=O)c1ccc(N)cc1, C11H12N2O

Vibrational wavenumbers, cm⁻¹: 34, 61, 67, 97, 146, 165, 175, 200, 262, 290, 299, 336, 352, 382, 416, 419, 469, 522, 572, 591, 610, 628, 653, 671, 738, 768, 804, 832, 833, 849, 925, 940, 946, 960, 977, 989, 1034, 1036, 1091, 1096, 1146, 1201, 1210, 1277, 1303, 1311, 1315, 1317, 1356, 1392, 1450, 1470, 1555, 1614, 1620, 1630, 1656, 1672, 1676, 1741, 3137, 3143, 3171, 3171, 3189, 3191, 3218, 3244, 3570, 3607, 3673, 3749
Zero-point energy: 552 kJ/mol
Entropy at 298.15 K (vibrations below 60 cm^-1 counted as 60): 486.1 J/(mol K)
Rotational constants (GHz): 1.310, 0.383, 0.316

## C[C@@H](CC[N+](=O)[O-])O[N+](=O)[O-], C4H8N2O5

Vibrational wavenumbers, cm⁻¹: 9, 28, 67, 89, 112, 178, 222, 234, 303, 378, 424, 463, 508, 567, 633, 701, 732, 771, 844, 875, 882, 939, 948, 1005, 1043, 1135, 1146, 1171, 1229, 1281, 1310, 1350, 1373, 1393, 1408, 1420, 1427, 1475, 1488, 1498, 1511, 1615, 1708, 3051, 3066, 3092, 3110, 3122, 3133, 3149, 3187
Zero-point energy: 376 kJ/mol
Entropy at 298.15 K (vibrations below 60 cm^-1 counted as 60): 441.9 J/(mol K)
Rotational constants (GHz): 1.710, 0.707, 0.607

## C1CS[C@@H]2CCN[C@H]2C1, C7H13NS

Vibrational wavenumbers, cm⁻¹: 90, 141, 180, 299, 310, 319, 352, 420, 482, 546, 673, 694, 784, 801, 846, 857, 884, 919, 942, 956, 994, 1033, 1058, 1074, 1101, 1118, 1142, 1168, 1202, 1230, 1242, 1275, 1282, 1296, 1318, 1332, 1339, 1355, 1371, 1382, 1411, 1467, 1470, 1486, 1498, 1500, 1522, 2998, 3004, 3018, 3034, 3036, 3056, 3066, 3080, 3087, 3104, 3108, 3124, 3498
Zero-point energy: 517 kJ/mol
Entropy at 298.15 K (vibrations below 60 cm^-1 counted as 60): 372.9 J/(mol K)
Rotational constants (GHz): 2.320, 1.247, 0.865